## Heats of reaction, calculated (isolated molecules, 298.15 K, ±3 kJ/mol)

reaction: reaction enthalpy (kJ/mol); ΔG (kJ/mol)
- COc1ccc(CC(O)CO)cc1 = COc1ccc(CC(=O)CO)cc1 + [H][H]: 64; 27
- COc1ccc(CC(O)CO)cc1 = COc1ccc(C=CCO)cc1 + O: 45; -4
- COc1ccc(CC(O)O)cc1 = COc1ccc(C=CO)cc1 + O: 59; 12
- COc1ccc(CC(O)O)cc1 + C = CCc1ccc(OC)cc1 + OCO: 39; 30
- COc1ccc(CC(O)S(C)=O)cc1 + ClCl = COc1ccc(CC(O)S(C)=O)cc1Cl + Cl: -116; -113
- COc1ccc(CC(O)S(C)=O)cc1 = COc1ccc(CC(=O)S(C)=O)cc1 + [H][H]: 81; 43
- CP(C)C(O)CCCl + O = CP(C)C(O)CCO + Cl: 22; 26
- CP(C)C(O)CCCl + ClCl = CP(C)C(O)C(Cl)CCl + Cl: -123; -119